Computed conformers (isolated molecules, atoms numbered as in the SMILES, hydrogens last, machine-learned potential, ±0.1 kcal/mol)

C[C@@H](Cl)c1ccco1:

{"conformer": "1", "shape": "C1-C2-C4-C5 133°", "delta_e_kcal_per_mol": 0.00}
{"conformer": "2", "shape": "C1-C2-C4-C5 -117°", "delta_e_kcal_per_mol": 0.56}

CC[C@@H](Cl)Br:

{"conformer": "1", "shape": "C1-C2-C3-Cl4 63°", "delta_e_kcal_per_mol": 0.00}
{"conformer": "2", "shape": "C1-C2-C3-Cl4 -61°", "delta_e_kcal_per_mol": 0.09}

CC[C@@H](Cl)C(C)(C)C:

{"conformer": "1", "shape": "C1-C2-C3-Cl4 64°; C2-C3-C5-C6 179°", "delta_e_kcal_per_mol": 0.00}
{"conformer": "2", "shape": "C1-C2-C3-Cl4 -67°; C2-C3-C5-C6 47°", "delta_e_kcal_per_mol": 2.28}

CC[C@@H](Cl)[C@H]1CO1:

{"conformer": "1", "shape": "C1-C2-C3-Cl4 62°; C2-C3-C5-C6 91°", "delta_e_kcal_per_mol": 0.00}
{"conformer": "2", "shape": "C1-C2-C3-Cl4 174°; C2-C3-C5-C6 95°", "delta_e_kcal_per_mol": 0.33}
{"conformer": "3", "shape": "C1-C2-C3-Cl4 63°; C2-C3-C5-C6 -140°", "delta_e_kcal_per_mol": 0.67}
{"conformer": "4", "shape": "C1-C2-C3-Cl4 -66°; C2-C3-C5-C6 87°", "delta_e_kcal_per_mol": 0.68}
{"conformer": "5", "shape": "C1-C2-C3-Cl4 -65°; C2-C3-C5-C6 -151°", "delta_e_kcal_per_mol": 1.14}

CC[C@@H](Cl)CBr:

{"conformer": "1", "shape": "C1-C2-C3-Cl4 66°; C2-C3-C5-Br6 69°", "delta_e_kcal_per_mol": 0.00}
{"conformer": "2", "shape": "C1-C2-C3-Cl4 -66°; C2-C3-C5-Br6 62°", "delta_e_kcal_per_mol": 0.20}
{"conformer": "3", "shape": "C1-C2-C3-Cl4 178°; C2-C3-C5-Br6 -55°", "delta_e_kcal_per_mol": 1.45}
{"conformer": "4", "shape": "C1-C2-C3-Cl4 62°; C2-C3-C5-Br6 171°", "delta_e_kcal_per_mol": 1.54}
{"conformer": "5", "shape": "C1-C2-C3-Cl4 65°; C2-C3-C5-Br6 -58°", "delta_e_kcal_per_mol": 1.55}

CC[C@@H](Cl)CC(C)C:

{"conformer": "1", "shape": "C1-C2-C3-Cl4 62°; C2-C3-C5-C6 178°; C3-C5-C6-C7 -58°", "delta_e_kcal_per_mol": 0.00}
{"conformer": "2", "shape": "C1-C2-C3-Cl4 172°; C2-C3-C5-C6 -180°; C3-C5-C6-C7 -179°", "delta_e_kcal_per_mol": 0.62}
{"conformer": "3", "shape": "C1-C2-C3-Cl4 -66°; C2-C3-C5-C6 173°; C3-C5-C6-C7 -59°", "delta_e_kcal_per_mol": 0.74}
{"conformer": "4", "shape": "C1-C2-C3-Cl4 -67°; C2-C3-C5-C6 58°; C3-C5-C6-C7 -178°", "delta_e_kcal_per_mol": 0.91}
{"conformer": "5", "shape": "C1-C2-C3-Cl4 61°; C2-C3-C5-C6 154°; C3-C5-C6-C7 -173°", "delta_e_kcal_per_mol": 2.34}